Binding of pairs of molecules (computed, isolated molecules, best geometry found, against the relaxed molecules far apart, ±0.1 kcal/mol)

{"pair": "c1cc[nH+]cc1 with C1=CCC=C1", "binding_energy_kcal_per_mol": 14.1, "closest_contact": "H···C 2.19 Å"}